**Calculated geometry (isolated molecules, Å, at the energy minimum)**

24
C9H10N2O2S
H -0.4587 0.6291 1.9228
H -1.1175 -4.0585 -1.5007
S -0.5620 -1.9309 1.3440
O 1.8756 1.4239 1.5209
H -0.6030 0.8753 -1.9482
H -0.6953 2.0888 0.9948
C 1.0927 1.0453 0.5080
C -1.2410 -1.8806 -1.1316
C -0.6390 -3.4267 0.4972
C -1.0414 -1.0441 -0.0654
C -1.4699 0.9539 -1.2846
H 3.7636 1.8138 2.1111
H -0.3882 -4.3402 1.0071
H -1.5189 -1.5502 -2.1189
N -1.2329 0.3373 0.0111
H 3.6307 0.5075 0.8993
C 3.2734 1.4879 1.2018
C -1.0156 -3.2477 -0.7963
N -2.0784 3.4878 -1.0135
C -0.3677 1.0514 0.9234
H 3.4415 2.1969 0.3959
C -1.8201 2.3679 -1.1328
O 1.4874 0.7616 -0.5932
H -2.3154 0.4506 -1.7523
SMILES: COC(=O)CN(CC#N)c1cccs1

25
C7H12N2O2SSi
H -3.8299 0.4498 -0.4218
C 2.1160 -0.4237 -1.3793
C -1.1860 -1.3469 -0.7457
H -1.2134 3.9993 1.6819
O -2.1661 -0.6521 -0.1450
C 0.3914 1.1874 0.5119
O -1.1443 -1.5532 -1.9329
H 1.3959 -0.2363 -2.1752
H -3.5747 -0.8075 -1.6658
C -0.1333 -1.7570 0.2332
Si 1.2460 -0.4689 0.2529
H 2.6070 -1.3763 -1.5815
C -0.7595 3.1533 1.1918
H -0.5550 -1.8534 1.2327
C -3.1004 -0.0489 -1.0496
H -2.5848 0.6689 -1.6826
H 2.8517 -1.7605 1.6071
H 3.1626 -0.0311 1.7480
H 0.2904 -2.7098 -0.0831
N -0.1820 1.8256 -0.4788
N -0.8454 2.9583 -0.0913
S 0.1422 1.9666 2.0343
H 2.8680 0.3649 -1.3998
C 2.3751 -0.7836 1.6974
H 1.8286 -0.7650 2.6412
SMILES: COC(=O)C[Si](C)(C)c1nncs1

25
C8H13NO3
H 2.4856 -2.4278 -2.9440
H 0.1464 2.1489 0.8546
O -1.4269 -0.2891 1.8775
H -0.9749 1.7686 -0.4141
H -3.3139 0.3847 1.2321
C 3.4254 -2.5877 -0.9472
C 1.8175 -0.6228 -1.0548
C 2.4052 -2.9129 -1.9830
H 1.3919 -2.4937 -0.0460
H -1.9629 2.0833 2.4525
H -3.3235 2.7860 -0.1824
H 2.4453 -0.1399 -1.7972
H -4.0614 2.7394 1.4180
O -3.6404 0.9258 0.5065
C -1.9349 2.4366 1.4210
C -0.7446 0.2548 1.0500
H 1.9917 -3.9083 -2.0053
C -3.3046 2.2733 0.7802
H -1.7037 3.5024 1.4527
C -0.8318 1.7076 0.6647
O 0.1962 -0.5185 0.4391
N 0.9806 0.1788 -0.5172
H 3.7193 -3.3589 -0.2535
H 4.2006 -1.8811 -1.2035
C 2.0180 -2.0495 -0.8008
SMILES: O=C(CCCO)O/N=C\C1CC1

27
C12H13NO
H 1.7010 0.0159 -3.2017
C 0.0399 -0.2029 1.4081
N -4.0828 -3.0924 3.3024
C 1.3594 0.3479 -0.6225
H 1.0317 2.3081 -1.2540
H 0.2485 1.2189 -4.8558
H -0.6905 0.7258 -3.4452
C -3.1973 -2.4675 2.8938
H 2.2149 1.6807 -3.4191
H -0.6449 -2.6902 3.6112
C 0.1207 1.3683 -3.7852
C -2.0985 -1.6968 2.3880
C 1.2640 1.2907 -1.5608
H -3.3248 -0.5367 1.0586
C -2.3227 -0.7133 1.4208
H 3.0869 0.7329 1.1284
C 1.1755 0.6170 0.8410
H 0.9279 1.6768 0.9722
H -1.4228 0.7798 0.1818
C 1.4100 1.0528 -3.0300
C -1.2548 0.0235 0.9375
C -0.8086 -1.9289 2.8624
O 2.3537 0.3008 1.5707
H 1.2556 -1.3526 2.7397
H 1.5830 -0.6800 -0.8914
C 0.2559 -1.1820 2.3727
H -0.1810 2.4032 -3.6237
SMILES: CC/C=C/[C@H](O)c1ccc(C#N)cc1